Geometry and vibrations (calculated, gas phase, Å, at the energy minimum)

CO[C@@H]1[C@@H](Cl)CC[C@H]1OC(=O)c1ccccc1, C13H15ClO3

32
CO[C@@H]1[C@@H](Cl)CC[C@H]1OC(=O)c1ccccc1 C13H15ClO3
H -1.84 2.10 0.39
C -1.12 0.00 -1.79
H 0.27 -0.92 4.82
H -1.29 3.16 -0.90
H 3.33 -1.36 0.96
Cl -3.09 -0.59 -0.02
O -0.91 0.26 -3.16
C 3.02 -1.81 3.04
C 0.59 -0.48 2.75
C -0.48 1.12 -0.94
C -2.79 1.68 -1.50
O 1.81 -0.21 -0.66
H 0.37 1.55 -1.47
H -3.75 1.97 -1.08
H 0.43 -1.28 -3.51
H -3.20 -0.32 -2.35
C 1.46 -0.60 1.66
O -0.03 0.63 0.33
H -0.75 -0.99 -1.51
H 0.41 0.06 -4.67
C 2.68 -1.27 1.81
H 3.96 -2.33 3.16
C 0.35 -0.20 -3.62
H -0.35 0.04 2.62
C 0.94 -1.02 3.98
H 1.17 0.26 -3.07
C 1.13 -0.05 0.32
H -2.72 2.06 -2.52
H 2.43 -2.10 5.09
C -2.62 0.17 -1.58
C 2.16 -1.68 4.13
C -1.59 2.14 -0.67

Frequencies (harmonic, cm-1): 26, 31, 46, 77, 104, 108, 147, 156, 178, 193, 244, 268, 292, 309, 363, 388, 410, 421, 445, 468, 562, 624, 627, 688, 699, 722, 744, 778, 821, 841, 868, 871, 918, 942, 959, 968, 1001, 1002, 1009, 1014, 1018, 1048, 1072, 1081, 1098, 1117, 1141, 1151, 1175, 1187, 1191, 1195, 1221, 1232, 1262, 1264, 1308, 1309, 1328, 1334, 1346, 1349, 1352, 1384, 1406, 1483, 1485, 1487, 1500, 1500, 1519, 1530, 1633, 1652, 1766, 3021, 3057, 3068, 3081, 3096, 3110, 3129, 3139, 3147, 3150, 3184, 3196, 3204, 3213, 3220
Zero-point energy: 684.7 kJ/mol
Entropy at 298.15 K (vibrations below 60 cm^-1 counted as 60): 530.5 J/(mol K)
Rotational constants (GHz): 0.749, 0.256, 0.215

CO[C@@H]1[C@H](Cl)CC[C@@H]1OC(=O)c1ccccc1, C13H15ClO3

32
CO[C@@H]1[C@H](Cl)CC[C@@H]1OC(=O)c1ccccc1 C13H15ClO3
H -1.58 2.15 -5.36
C 0.15 0.92 -2.13
C 0.84 0.31 1.42
C -1.66 2.08 -3.21
H -0.44 -2.72 -0.23
C -1.09 1.80 -4.45
C 0.62 -1.19 1.66
H 1.64 0.08 -3.41
H 0.54 0.87 -5.50
H -0.85 -0.38 3.95
C 0.10 1.09 -4.53
C 0.93 -1.25 3.15
H -1.48 1.84 -1.08
H -0.83 1.28 2.34
C -0.94 -2.71 0.74
C 0.16 -0.07 3.74
Cl 0.52 -2.80 3.90
C 0.72 0.64 -3.37
H 1.91 0.50 1.38
H 0.72 1.90 2.90
C -1.05 1.63 -2.05
H -0.58 -3.55 1.34
H -2.01 -2.81 0.59
H 0.61 0.28 4.67
C 0.84 0.41 -0.92
C 0.18 1.00 2.62
O -0.74 -1.48 1.41
H -2.59 2.63 -3.15
O 1.83 -0.29 -0.95
H 1.28 -1.81 1.05
H 2.01 -1.13 3.29
O 0.25 0.80 0.22

Frequencies (harmonic, cm-1): 21, 26, 41, 69, 84, 97, 112, 154, 155, 192, 204, 255, 279, 298, 353, 382, 410, 415, 446, 483, 599, 619, 624, 670, 699, 700, 723, 813, 821, 840, 862, 867, 906, 933, 959, 978, 1001, 1002, 1013, 1014, 1018, 1046, 1070, 1098, 1112, 1118, 1156, 1175, 1175, 1185, 1194, 1203, 1231, 1246, 1267, 1284, 1304, 1313, 1321, 1336, 1349, 1351, 1360, 1412, 1414, 1486, 1486, 1490, 1501, 1512, 1519, 1530, 1633, 1652, 1768, 3015, 3073, 3080, 3084, 3087, 3088, 3098, 3127, 3145, 3146, 3185, 3196, 3205, 3214, 3221
Zero-point energy: 684.3 kJ/mol
Entropy at 298.15 K (vibrations below 60 cm^-1 counted as 60): 539.9 J/(mol K)
Rotational constants (GHz): 1.107, 0.194, 0.188

CO[C@H]1[C@@H](OC(=O)c2ccccc2)CC[C@@H]1Cl, C13H15ClO3

32
CO[C@H]1[C@@H](OC(=O)c2ccccc2)CC[C@@H]1Cl C13H15ClO3
O 0.53 0.34 -0.48
C 1.78 -0.36 -0.30
H 3.83 0.21 -0.26
H -5.12 2.25 -1.24
H -3.26 3.17 0.10
O -0.28 -1.40 -1.67
C -0.44 -0.33 -1.13
C 1.76 -1.02 1.08
H 2.78 1.46 -0.91
H 2.15 2.18 1.29
C -1.72 0.42 -1.14
H 0.71 -3.10 -0.21
H -4.81 0.15 -2.51
H -2.62 -1.02 -2.44
C 2.69 1.24 1.29
C -2.77 -0.10 -1.89
O 0.62 -1.77 1.39
C 2.86 0.69 -0.15
H -1.08 2.00 0.16
H -0.23 -3.59 1.21
H 1.54 -3.62 1.28
C -3.99 0.56 -1.93
C -3.12 2.26 -0.46
H 1.92 -1.05 -1.12
H 0.87 0.51 2.27
C 0.68 -3.09 0.88
C 1.87 0.17 2.03
Cl 2.60 -0.30 3.59
C -4.17 1.74 -1.21
H 2.67 -1.64 1.17
H 3.65 1.40 1.77
C -1.89 1.60 -0.42

Frequencies (harmonic, cm-1): 20, 30, 37, 51, 81, 129, 135, 166, 171, 211, 232, 258, 294, 308, 356, 389, 411, 444, 457, 494, 546, 616, 624, 676, 694, 698, 718, 784, 816, 840, 866, 867, 920, 923, 958, 976, 1000, 1003, 1014, 1018, 1021, 1047, 1062, 1098, 1104, 1136, 1150, 1175, 1178, 1189, 1194, 1196, 1210, 1245, 1276, 1300, 1305, 1310, 1317, 1335, 1341, 1348, 1358, 1392, 1412, 1484, 1485, 1487, 1502, 1506, 1519, 1530, 1633, 1652, 1776, 2996, 3014, 3067, 3082, 3090, 3119, 3125, 3131, 3141, 3148, 3185, 3195, 3205, 3215, 3219
Zero-point energy: 684.5 kJ/mol
Entropy at 298.15 K (vibrations below 60 cm^-1 counted as 60): 533.7 J/(mol K)
Rotational constants (GHz): 0.779, 0.232, 0.216